## Computed conformers (gas phase, atoms numbered as in the SMILES, hydrogens last, ±0.4 kJ/mol)

### c1cncc(C[C@@H]2CCO[C@H]3CC[C@@H]23)c1

conformer: shape | energy above the lowest (kJ/mol)
- 1: C4-C5-C6-C7 110°; C5-C6-C7-C8 -60°; C6 on C7 axial; C12 on C11 axial; C13 on C14 axial | 0.00
- 2: C4-C5-C6-C7 74°; C5-C6-C7-C8 -171°; C6 on C7 axial; C12 on C11 axial; C13 on C14 axial | 0.67
- 3: C4-C5-C6-C7 106°; C5-C6-C7-C8 -62° | 3.73
- 4: C4-C5-C6-C7 -101°; C5-C6-C7-C8 179° | 4.46
- 5: C4-C5-C6-C7 88°; C5-C6-C7-C8 66° | 5.51

### OB(O)[C@@H](F)Cc1ccccc1

- 1: H13-O1-B2-O3 -1°; O1-B2-O3-H14 179°; O1-B2-C4-F5 178°; B2-C4-C6-C7 -55°; C4-C6-C7-C8 92° | 0.00
- 2: H13-O1-B2-O3 -178°; O1-B2-O3-H14 0°; O1-B2-C4-F5 -9°; B2-C4-C6-C7 71°; C4-C6-C7-C8 76° | 8.83
- 3: H13-O1-B2-O3 179°; O1-B2-O3-H14 178°; O1-B2-C4-F5 -6°; B2-C4-C6-C7 -56°; C4-C6-C7-C8 91° | 14.31
- 4: H13-O1-B2-O3 2°; O1-B2-O3-H14 -1°; O1-B2-C4-F5 -2°; B2-C4-C6-C7 -55°; C4-C6-C7-C8 -78° | 26.81
- 5: H13-O1-B2-O3 -2°; O1-B2-O3-H14 -2°; O1-B2-C4-F5 -63°; B2-C4-C6-C7 62°; C4-C6-C7-C8 80° | 29.76

### CS[C@@]1(C)C[C@@H]([C@@H](O)n2cnnn2)[C@@H]2CCC[C@H](NC(C)=O)[C@H]21

- 1: C1-S2-C3-C4 51°; C5-C6-C7-O8 178°; C6-C7-O8-H34 58°; C6-C7-N9-C10 129°; C17-C18-N19-C20 87°; C6 on C14 equatorial; N19 on C18 equatorial; C3 on C23 equatorial | 0.00
- 2: C1-S2-C3-C4 -56°; C5-C6-C7-O8 54°; C6-C7-O8-H34 9°; C6-C7-N9-C10 -111°; C17-C18-N19-C20 129° | 11.56
- 3: C1-S2-C3-C4 -55°; C5-C6-C7-O8 -63°; C6-C7-O8-H34 26°; C6-C7-N9-C10 -95°; C17-C18-N19-C20 82°; C6 on C14 equatorial; N19 on C18 equatorial; C3 on C23 equatorial | 15.31
- 4: C1-S2-C3-C4 -54°; C5-C6-C7-O8 178°; C6-C7-O8-H34 -66°; C6-C7-N9-C10 153°; C17-C18-N19-C20 82°; C6 on C14 equatorial; N19 on C18 equatorial; C3 on C23 equatorial | 16.18
- 5: C1-S2-C3-C4 -73°; C5-C6-C7-O8 57°; C6-C7-O8-H34 -164°; C6-C7-N9-C10 -99°; C17-C18-N19-C20 84°; C6 on C14 equatorial; N19 on C18 equatorial; C3 on C23 equatorial | 16.51

### CS[C@@]1(C)C[C@@H]([C@@H](O)n2cnnn2)[C@H]2CCC[C@H](NC(C)=O)[C@H]21

- 1: C1-S2-C3-C4 -64°; C5-C6-C7-O8 -178°; C6-C7-O8-H34 -172°; C6-C7-N9-C10 -62°; C17-C18-N19-C20 161°; C6 on C14 equatorial; N19 on C18 axial; C3 on C23 axial | 0.00
- 2: C1-S2-C3-C4 -62°; C5-C6-C7-O8 178°; C6-C7-O8-H34 56°; C6-C7-N9-C10 125°; C17-C18-N19-C20 160°; C6 on C14 equatorial; N19 on C18 axial; C3 on C23 axial | 0.61
- 3: C1-S2-C3-C4 36°; C5-C6-C7-O8 177°; C6-C7-O8-H34 57°; C6-C7-N9-C10 127°; C17-C18-N19-C20 156°; C6 on C14 equatorial; N19 on C18 axial; C3 on C23 axial | 1.63
- 4: C1-S2-C3-C4 49°; C5-C6-C7-O8 -179°; C6-C7-O8-H34 -172°; C6-C7-N9-C10 -55°; C17-C18-N19-C20 89°; C6 on C14 equatorial; N19 on C18 axial; C3 on C23 axial | 7.89

### NC/C=N\C[SiH3]

- 1: H7-N1-C2-C3 67°; N1-C2-C3-N4 -174°; C3-N4-C5-Si6 97° | 0.00
- 2: H7-N1-C2-C3 -59°; N1-C2-C3-N4 -177°; C3-N4-C5-Si6 97° | 0.42
- 3: H7-N1-C2-C3 175°; N1-C2-C3-N4 178°; C3-N4-C5-Si6 98° | 0.64
- 4: H7-N1-C2-C3 61°; N1-C2-C3-N4 138°; C3-N4-C5-Si6 94° | 2.61
- 5: H7-N1-C2-C3 173°; N1-C2-C3-N4 72°; C3-N4-C5-Si6 97° | 5.40

### O=NOc1ccc(S)o1

- 1: O1-N2-O3-C4 178°; N2-O3-C4-C5 99°; C6-C7-S8-H12 111° | 0.00
- 2: O1-N2-O3-C4 -180°; N2-O3-C4-C5 -88°; C6-C7-S8-H12 110° | 0.26
- 3: O1-N2-O3-C4 -179°; N2-O3-C4-C5 -90°; C6-C7-S8-H12 -16° | 8.96